**Computed bonds broken and formed (gas phase, 298.15 K, bond dissociation enthalpies in kcal/mol, machine-learned potential, ±0.5 kcal/mol)**

OCC(O)Cc1ccncc1 + CCl → Cc1ccncc1 + OCC(O)CCl; broken C-C in OCC(O)Cc1ccncc1 103.7, C-Cl in CCl 83.6; formed C-C in Cc1ccncc1 103.3, C-Cl in OCC(O)CCl 85.9; ΔH 187.3 - 189.2 = -1.9 kcal/mol

OCCC(O)CO + Br → OCCC(O)Br + CO; broken C-C in OCCC(O)CO 84.1, Br-H in Br 87.2; formed C-Br in OCCC(O)Br 69.6, C-H in CO 96.0; ΔH 171.3 - 165.6 = 5.7 kcal/mol

C=C(C)C(=O)C=CCO + N → NO + C=C(C)C(=O)C=CC; broken O-C in C=C(C)C(=O)C=CCO 76.2, N-H in N 107.2; formed O-N in NO 63.6, C-H in C=C(C)C(=O)C=CC 84.6; ΔH 183.4 - 148.2 = 35.2 kcal/mol